## Calculated isomers of C17H30N6S (gas phase, 298.15 K, ±0.3 kcal/mol)

| isomer | ΔH relative to the lowest isomer listed (kcal/mol) |
| --- | --- |
| C1CCCC(Sc2nnnn2CN[C@@H]2NCC[C@H]3CCC[C@H]32)CC1 | 1.7 |
| C1CCCC(Sc2nnnn2CN[C@@H]2NCC[C@@H]3CCC[C@@H]32)CC1 | 0.6 |
| C1CCCC(Sc2nnnn2CN[C@@H]2NCC[C@H]3CCC[C@@H]32)CC1 | 4.6 |
| C1CCCC(Sc2nnnn2CN[C@@H]2NCC[C@@H]3CCC[C@H]32)CC1 | 0.0 |